**Tautomeric equilibria (calculated, isolated molecules, 298.15 K, ±1.7 kJ/mol)**

tautomer A: tautomer B, ΔH (A to B) (kJ/mol), ΔG (A to B) (kJ/mol), B at equilibrium (%)
C#CC=C(O)NCCO: C#CCC(=O)NCCO, -73.2, -72.0, >99
C#CCC(O)=NCCO: C#CCC(=O)NCCO, -65.3, -64.9, >99